Tautomers, calculated (isolated molecules, 298.15 K, ±0.3 to 0.7 kcal/mol)

tautomer A: tautomer B; ΔH (A to B) (kcal/mol); ΔG (A to B) (kcal/mol); B at equilibrium (%)
- O=C(COc1ccccc1)c1ccccc1: OC(=COc1ccccc1)c1ccccc1; 6.8; 6.4; <1
- O=C(C[N+](=O)[O-])C(F)F: O=[N+]([O-])CC(O)=C(F)F; 10.4; 10.7; <1
- O=C(C[N+](=O)[O-])C(F)F: [O-][N+](O)=C=C(O)C(F)F; 42.4; 42.0; <1
- O=C(C[N+](=O)[O-])C(F)F: O=[N+]([O-])C=C(O)C(F)F; -2.0; -1.1; 87
- O=C(C[N+](=O)[O-])C(F)F: [O-][N+](O)=CC(O)=C(F)F; 17.1; 17.4; <1
- O=C(C[N+](=O)[O-])Oc1ccccc1: [O-][N+](O)=C=C(O)Oc1ccccc1; 56.6; 56.8; <1
- O=C(C[N+](=O)[O-])Oc1ccccc1: O=[N+]([O-])C=C(O)Oc1ccccc1; 9.0; 10.3; <1
- O=C(C[N+](=O)[O-])Oc1ccccc1: O=C(C=[N+]([O-])O)Oc1ccccc1; 5.0; 6.3; <1
- O=C(C[SiH3])CCl: OC(=C[SiH3])CCl; 8.4; 8.7; <1
- O=C(C[SiH3])CCl: OC(=CCl)C[SiH3]; 7.1; 7.7; <1
- O=C(C[SiH3])[N+](=O)[O-]: O=[N+]([O-])C(O)=C[SiH3]; 6.7; 8.3; <1
- O=C(Cc1ccccc1)CC1CC1: OC(=Cc1ccccc1)CC1CC1; 7.5; 7.6; <1
- O=C(Cc1ccccc1)CC1CC1: OC(=CC1CC1)Cc1ccccc1; 8.8; 8.9; <1
- O=C(Cc1ccccc1)Oc1ccccc1: OC(=Cc1ccccc1)Oc1ccccc1; 20.1; 20.0; <1
- O=C(Cc1cccs1)C(F)F: OC(Cc1cccs1)=C(F)F; 14.6; 15.1; <1
- O=C(Cc1cccs1)C(F)F: OC(=Cc1cccs1)C(F)F; 2.2; 2.5; 1
- O=C(Cc1cccs1)c1ccccc1: OC(=Cc1cccs1)c1ccccc1; 5.7; 5.8; <1
- O=C(Cc1ccncc1)Oc1ccccc1: OC(=Cc1ccncc1)Oc1ccccc1; 18.5; 18.4; <1
- O=C(Cc1ccncc1)Oc1ccccc1: O=C(C=C1C=CNC=C1)Oc1ccccc1; 10.4; 10.6; <1
- O=C(Cl)CC1CC1: OC(Cl)=CC1CC1; 18.3; 17.7; <1
- O=C(Cl)CC1CCC1: OC(Cl)=CC1CCC1; 19.0; 18.6; <1